# Bond strengths, calculated (gas phase, 298.15 K, ±2 kJ/mol)

## SN1CCOC(C2CC2)C1

| bond | radicals formed | bond dissociation enthalpy (kJ/mol) |
| --- | --- | --- |
| C-H | SN1CCOC(C2[CH]C2)C1 + [H] (hydrogen atom) | 458 |
| C-H | SN1CCOC([C]2CC2)C1 + [H] (hydrogen atom) | 451 |
| C-C | SN1C[CH]OCC1 + [CH]1CC1 | 412 |
| C-H | SN1C[CH]OC(C2CC2)C1 + [H] (hydrogen atom) | 406 |
| C-H | SN1[CH]C(C2CC2)OCC1 + [H] (hydrogen atom) | 397 |
| C-H | SN1[CH]COC(C2CC2)C1 + [H] (hydrogen atom) | 397 |
| C-H | SN1CCO[C](C2CC2)C1 + [H] (hydrogen atom) | 396 |
| S-H | [S]N1CCOC(C2CC2)C1 + [H] (hydrogen atom) | 296 |
| N-S | [SH] (sulfanyl radical) + C1COC(C2CC2)C[N]1 | 262 |

## NCC1COC(CO)C1

| bond | radicals formed | bond dissociation enthalpy (kJ/mol) |
| --- | --- | --- |
| O-H | NCC1COC(C[O])C1 + [H] (hydrogen atom) | 449 |
| N-H | [NH]CC1COC(CO)C1 + [H] (hydrogen atom) | 417 |
| C-H | NCC1[CH]C(CO)OC1 + [H] (hydrogen atom) | 415 |
| C-O | [CH2]C1CC(CN)CO1 + [OH] (hydroxyl radical) | 406 |
| C-H | NC[C]1COC(CO)C1 + [H] (hydrogen atom) | 405 |
| C-H | NCC1COC([CH]O)C1 + [H] (hydrogen atom) | 398 |
| C-H | NCC1[CH]OC(CO)C1 + [H] (hydrogen atom) | 392 |
| C-H | NCC1CO[C](CO)C1 + [H] (hydrogen atom) | 390 |
| C-H | N[CH]C1COC(CO)C1 + [H] (hydrogen atom) | 385 |
| C-N | [NH2] (amino radical) + [CH2]C1COC(CO)C1 | 357 |
| C-C | NCC1C[CH]OC1 + [CH2]O | 353 |
| C-C | [CH2]N + OCC1C[CH]CO1 | 337 |

## CCc1cccc(NC(=O)CN(C)C)c1

| bond | radicals formed | bond dissociation enthalpy (kJ/mol) |
| --- | --- | --- |
| C-N | CCc1c[c]ccc1 + CN(C)CC([NH])=O | 480 |
| C-H | CCc1cc[c]c(NC(=O)CN(C)C)c1 + [H] (hydrogen atom) | 475 |
| C-H | CCc1[c]ccc(NC(=O)CN(C)C)c1 + [H] (hydrogen atom) | 474 |
| C-H | CCc1[c]c(NC(=O)CN(C)C)ccc1 + [H] (hydrogen atom) | 474 |
| C-H | CCc1c[c]cc(NC(=O)CN(C)C)c1 + [H] (hydrogen atom) | 471 |
| C-C | [CH2]C (ethyl radical) + CN(C)CC(=O)Nc1c[c]ccc1 | 428 |
| C-H | [CH2]Cc1cccc(NC(=O)CN(C)C)c1 + [H] (hydrogen atom) | 426 |
| N-H | CCc1cccc([N]C(=O)CN(C)C)c1 + [H] (hydrogen atom) | 422 |
| C-H | [CH2]N(C)CC(=O)Nc1cccc(CC)c1 + [H] (hydrogen atom) | 394 |
| C-H | CCc1cccc(NC(=O)[CH]N(C)C)c1 + [H] (hydrogen atom) | 376 |
| C-H | C[CH]c1cccc(NC(=O)CN(C)C)c1 + [H] (hydrogen atom) | 367 |
| C-N | CCc1cccc([NH])c1 + CN(C)C[C]=O | 359 |
| C-C | CCc1cccc(N[C]=O)c1 + [CH2]N(C)C | 343 |
| C-N | [CH2]C(=O)Nc1cccc(CC)c1 + C[N]C | 329 |
| C-N | CCc1cccc(NC(=O)C[N]C)c1 + [CH3] (methyl radical) | 327 |
| C-C | [CH3] (methyl radical) + [CH2]c1cccc(NC(=O)CN(C)C)c1 | 325 |